Bond dissociation enthalpies, calculated (gas phase, 298.15 K, machine-learned potential, ±0.02 eV):

COCSCN:

bond: radicals formed; bond dissociation enthalpy (eV)
C-O: [CH3] (methyl radical) + NCSC[O]; 3.501
C-O: C[O] (methoxy radical) + [CH2]SCN; 3.401
C-S: [CH2]OC + NC[S]; 3.089
C-S: COC[S] + [CH2]N; 2.944
C-N: [CH2]SCOC + [NH2] (amino radical); 3.464
C-H: [CH2]OCSCN + [H] (hydrogen atom); 4.163
C-H: CO[CH]SCN + [H] (hydrogen atom); 3.975
C-H: COCS[CH]N + [H] (hydrogen atom); 3.885
N-H: COCSC[NH] + [H] (hydrogen atom); 4.342

COCSCN(C)C:

C-O: [CH3] (methyl radical) + CN(C)CSC[O]; 3.560
C-O: C[O] (methoxy radical) + [CH2]SCN(C)C; 3.437
C-S: [CH2]OC + CN(C)C[S]; 3.081
C-S: COC[S] + [CH2]N(C)C; 2.922
C-N: [CH2]SCOC + C[N]C; 3.217
C-N: C[N]CSCOC + [CH3] (methyl radical); 3.436
C-H: [CH2]OCSCN(C)C + [H] (hydrogen atom); 4.203
C-H: CO[CH]SCN(C)C + [H] (hydrogen atom); 4.100
C-H: COCS[CH]N(C)C + [H] (hydrogen atom); 3.892
C-H: [CH2]N(C)CSCOC + [H] (hydrogen atom); 4.079

COCSCOC(C)=O:

C-O: [CH3] (methyl radical) + CC(=O)OCSC[O]; 3.595
C-O: C[O] (methoxy radical) + [CH2]SCOC(C)=O; 3.454
C-S: [CH2]OC + CC(=O)OC[S]; 3.080
C-S: COC[S] + [CH2]OC(C)=O; 3.145
C-O: [CH2]SCOC + CC([O])=O; 3.503
C-O: COCSC[O] + C[C]=O (acetyl radical); 4.195
C-C: COCSCO[C]=O + [CH3] (methyl radical); 4.084
C-H: [CH2]OCSCOC(C)=O + [H] (hydrogen atom); 4.211
C-H: CO[CH]SCOC(C)=O + [H] (hydrogen atom); 4.012
C-H: COCS[CH]OC(C)=O + [H] (hydrogen atom); 4.121
C-H: [CH2]C(=O)OCSCOC + [H] (hydrogen atom); 4.274